**Conformers (computed, isolated molecules, atoms numbered as in the SMILES, hydrogens last, from a machine-learned potential, ±0.1 kcal/mol)**

O=C(Nc1ccccc1)c1ncsn1

conformer,shape,relative energy (kcal/mol)
1,O1-C2-N3-C4 0°; C2-N3-C4-C5 -180°; O1-C2-C10-N11 180°; hydrogen bond N3-H···N11 2.16 Å,0.00
2,O1-C2-N3-C4 0°; C2-N3-C4-C5 0°; O1-C2-C10-N11 0°,0.40

O=[N+]([O-])c1ccc([C@H]2CCC=C[C@@H]2[N+](=O)[O-])cc1

conformer,shape,relative energy (kcal/mol)
1,O1-N2-C4-C5 179°; C6-C7-C8-C9 128°; C12-C13-N14-O15 89°,0.00
2,O1-N2-C4-C5 -179°; C6-C7-C8-C9 -47°; C12-C13-N14-O15 -74°,0.05
3,O1-N2-C4-C5 -178°; C6-C7-C8-C9 -92°; C12-C13-N14-O15 -108°,1.03
4,O1-N2-C4-C5 -1°; C6-C7-C8-C9 85°; C12-C13-N14-O15 126°,1.80